Computed bond dissociation enthalpies (isolated molecules, 298.15 K, some bonds left out, ±0.5 kcal/mol)

**CC(=O)c1ccc(-c2ccccc2)[nH]1**

| bond | radicals formed | bond dissociation enthalpy (kcal/mol) |
| --- | --- | --- |
| C-C | [CH3] + O=[C]c1ccc(-c2ccccc2)[nH]1 | 87.3 |
| C-C | C[C]=O + [c]1ccc(-c2ccccc2)[nH]1 | 111.1 |
| C-C | CC(=O)c1cc[c][nH]1 + [c]1ccccc1 | 126.4 |
| C-H | [CH2]C(=O)c1ccc(-c2ccccc2)[nH]1 + [H] | 96.1 |
| C-H | CC(=O)c1[c]cc(-c2ccccc2)[nH]1 + [H] | 119.2 |
| C-H | CC(=O)c1c[c]c(-c2ccccc2)[nH]1 + [H] | 119.1 |
| C-H | CC(=O)c1ccc(-c2[c]cccc2)[nH]1 + [H] | 112.0 |
| C-H | CC(=O)c1ccc(-c2c[c]ccc2)[nH]1 + [H] | 112.7 |
| C-H | CC(=O)c1ccc(-c2cc[c]cc2)[nH]1 + [H] | 113.1 |
| N-H | CC(=O)C1=CC=C(c2ccccc2)[N]1 + [H] | 91.5 |

**CC(=O)c1ccc(C(=O)O)[nH]1**

| bond | radicals formed | bond dissociation enthalpy (kcal/mol) |
| --- | --- | --- |
| C-C | [CH3] + O=[C]c1ccc(C(=O)O)[nH]1 | 87.8 |
| C-C | C[C]=O + O=C(O)c1cc[c][nH]1 | 108.4 |
| C-C | CC(=O)c1cc[c][nH]1 + O=[C]O | 115.1 |
| C-O | CC(=O)c1ccc([C]=O)[nH]1 + [OH] | 110.2 |
| C-H | [CH2]C(=O)c1ccc(C(=O)O)[nH]1 + [H] | 96.3 |
| C-H | CC(=O)c1[c]cc(C(=O)O)[nH]1 + [H] | 119.5 |
| C-H | CC(=O)c1c[c]c(C(=O)O)[nH]1 + [H] | 120.3 |
| O-H | CC(=O)c1ccc(C([O])=O)[nH]1 + [H] | 111.5 |
| N-H | CC(=O)C1=CC=C(C(=O)O)[N]1 + [H] | 102.6 |

**CC(=O)c1ccc(C(F)(F)F)[nH]1**

| bond | radicals formed | bond dissociation enthalpy (kcal/mol) |
| --- | --- | --- |
| C-C | [CH3] + O=[C]c1ccc(C(F)(F)F)[nH]1 | 88.1 |
| C-C | C[C]=O + FC(F)(F)c1cc[c][nH]1 | 109.2 |
| C-C | CC(=O)c1cc[c][nH]1 + F[C](F)F | 115.3 |
| C-F | CC(=O)c1ccc([C](F)F)[nH]1 + [F] | 117.9 |
| C-H | [CH2]C(=O)c1ccc(C(F)(F)F)[nH]1 + [H] | 96.4 |
| C-H | CC(=O)c1[c]cc(C(F)(F)F)[nH]1 + [H] | 119.8 |
| C-H | CC(=O)c1c[c]c(C(F)(F)F)[nH]1 + [H] | 120.4 |
| N-H | CC(=O)C1=CC=C(C(F)(F)F)[N]1 + [H] | 99.5 |

**CC(=O)c1ccc(C(N)=O)[nH]1**

| bond | radicals formed | bond dissociation enthalpy (kcal/mol) |
| --- | --- | --- |
| C-C | [CH3] + NC(=O)c1ccc([C]=O)[nH]1 | 87.4 |
| C-C | C[C]=O + NC(=O)c1cc[c][nH]1 | 108.5 |
| C-C | CC(=O)c1cc[c][nH]1 + N[C]=O | 110.1 |
| C-N | CC(=O)c1ccc([C]=O)[nH]1 + [NH2] | 100.0 |
| C-H | [CH2]C(=O)c1ccc(C(N)=O)[nH]1 + [H] | 96.3 |
| C-H | CC(=O)c1c[c]c(C(N)=O)[nH]1 + [H] | 118.7 |
| N-H | CC(=O)c1ccc(C([NH])=O)[nH]1 + [H] | 111.2 |
| N-H | CC(=O)C1=CC=C(C(N)=O)[N]1 + [H] | 97.2 |

**CC(=O)c1ccc(CN)[nH]1**

| bond | radicals formed | bond dissociation enthalpy (kcal/mol) |
| --- | --- | --- |
| C-C | [CH3] + NCc1ccc([C]=O)[nH]1 | 86.6 |
| C-C | C[C]=O + NCc1cc[c][nH]1 | 110.5 |
| C-C | CC(=O)c1cc[c][nH]1 + [CH2]N | 104.3 |
| C-N | [CH2]c1ccc(C(C)=O)[nH]1 + [NH2] | 71.3 |
| C-H | [CH2]C(=O)c1ccc(CN)[nH]1 + [H] | 96.3 |
| C-H | CC(=O)c1[c]cc(CN)[nH]1 + [H] | 118.9 |
| C-H | CC(=O)c1c[c]c(CN)[nH]1 + [H] | 119.3 |
| C-H | CC(=O)c1ccc([CH]N)[nH]1 + [H] | 80.7 |
| N-H | CC(=O)c1ccc(C[NH])[nH]1 + [H] | 100.5 |
| N-H | CC(=O)C1=CC=C(CN)[N]1 + [H] | 96.7 |

**CC(=O)c1ccc(CO)[nH]1**

| bond | radicals formed | bond dissociation enthalpy (kcal/mol) |
| --- | --- | --- |
| C-C | [CH3] + O=[C]c1ccc(CO)[nH]1 | 87.1 |
| C-C | C[C]=O + OCc1cc[c][nH]1 | 110.1 |
| C-C | CC(=O)c1cc[c][nH]1 + [CH2]O | 107.3 |
| C-O | [CH2]c1ccc(C(C)=O)[nH]1 + [OH] | 78.5 |
| C-H | [CH2]C(=O)c1ccc(CO)[nH]1 + [H] | 96.3 |
| C-H | CC(=O)c1[c]cc(CO)[nH]1 + [H] | 119.2 |
| C-H | CC(=O)c1c[c]c(CO)[nH]1 + [H] | 119.4 |
| C-H | CC(=O)c1ccc([CH]O)[nH]1 + [H] | 82.0 |
| O-H | CC(=O)c1ccc(C[O])[nH]1 + [H] | 105.5 |
| N-H | CC(=O)C1=CC=C(CO)[N]1 + [H] | 94.5 |